Acidities, computed (isolated molecules, 298.15 K, machine-learned potential, ±0.6 kcal/mol)

CN(C)c1cccc(O)c1F

ion formed	atom	deprotonation enthalpy (kcal/mol)
CN(C)c1cccc([O-])c1F	O	347.3

COC(=O)c1c(Br)cccc1C(=O)O

ion formed	atom	deprotonation enthalpy (kcal/mol)
COC(=O)c1c(Br)cccc1C(=O)[O-]	O	330.0